**Calculated geometry (gas phase, Å, at the energy minimum)**

CC(=O)/C=N\C[S@@](C)=O, C5H9NO2S:

Rotational constants (GHz): 2.497, 1.011, 0.926

18
C5H9NO2S
H 2.0733 -0.9423 0.1479
H -1.6873 -1.7084 -1.2738
H 3.0811 1.3862 0.1482
O -0.8254 1.0651 0.7577
C -1.0153 -0.8854 -1.0390
C -2.0539 -1.1471 1.4713
C 1.3296 0.8291 -0.9414
S -1.8607 0.1365 0.2312
H -0.8939 -0.2249 -1.8943
H -1.0787 -1.5631 1.7077
C 2.0978 1.7938 -0.0890
H 1.5554 1.9360 0.8448
H 2.2023 2.7397 -0.6109
O 0.8876 1.1102 -2.0348
C 1.1966 -0.5719 -0.3814
H -2.4914 -0.6642 2.3409
H -2.7274 -1.9126 1.0890
N 0.2104 -1.3768 -0.4742

O=C(Nc1nnno1)c1ncc(OCCl)[nH]1, C6H5ClN6O3:

Rotational constants (GHz): 2.068, 0.158, 0.150

21
C6H5ClN6O3
H 2.0290 0.8387 0.6802
H 0.5096 3.4971 4.0534
O 1.8955 -0.7691 -1.4508
C -1.0512 0.9253 1.4634
N -0.5654 -3.4319 -4.5572
N -1.1657 -2.7489 -3.5359
C -0.1580 -2.1854 -2.9249
N -0.2911 -1.3982 -1.8260
C 0.2061 0.0277 -0.0196
O 0.8188 2.1252 2.6388
H -1.2290 -1.2680 -1.4703
O 1.0153 -2.4420 -3.4551
C -0.0615 2.7462 3.5250
N -1.0482 0.1097 0.3598
H -0.9119 3.1740 2.9998
Cl -0.7089 1.6139 4.7384
C 0.2387 1.3284 1.7213
H -1.9480 1.1458 2.0117
N 1.0314 0.7538 0.7804
C 0.7231 -0.7382 -1.1576
N 0.6714 -3.3040 -4.5750